## Computed bonds broken and formed (isolated molecules, 298.15 K, bond dissociation enthalpies in kcal/mol, ±0.5 kcal/mol)

COCOC(=O)C(N)OC + ammonia (N) -> methylamine (CN) + COCOC(=O)C(N)O
Broken: C-O in COCOC(=O)C(N)OC 85.1, N-H in ammonia (N) 107.2
Formed: C-N in methylamine (CN) 84.2, O-H in COCOC(=O)C(N)O 109.9
ΔH = 192.3 - 194.1 = -1.8 kcal/mol